## Heats of reaction (calculated, gas phase, 298.15 K, ±0.02 to 0.05 eV)

reaction: ΔH (eV)
NCCc1cccc(O)c1 + O[N+](=O)[O-] = NCCc1cc(O)ccc1[N+](=O)[O-] + O: -1.234
CN=C(CCC#N)OC + O = CN=C(CCC(N)=O)OC: -0.799
O=C(c1cccs1)C1CO1 + CN = CN=C(c1cccs1)C1CO1 + O: -0.070
OCn1cnc(SCc2onnc2OC(F)(F)F)c1 + O[N+](=O)[O-] = O=[N+]([O-])c1c(SCc2onnc2OC(F)(F)F)ncn1CO + O: -1.217
O=CCOCBr + O = OC(O)COCBr: -0.376
ClCNCc1ccccc1 + O[N+](=O)[O-] = O=[N+]([O-])c1ccc(CNCCl)cc1 + O: -1.320